Reaction enthalpies from bond strengths (calculated, isolated molecules, 298.15 K, bond dissociation enthalpies in kJ/mol, from a machine-learned potential, ±2 kJ/mol)

C=Cc1cc(C)[nH]n1 + methane, C → propene, C=CC + Cc1ccn[nH]1: ΔH 35.7 kJ/mol
  broken: C-C in C=Cc1cc(C)[nH]n1 510.3, C-H in methane, C 438.0
  formed: C-C in propene, C=CC 423.0, C-H in Cc1ccn[nH]1 489.6

C=CC(CCO)SC#N + hydrogen chloride, Cl → OCCl + C=CC(C)SC#N: ΔH 24.5 kJ/mol
  broken: C-C in C=CC(CCO)SC#N 365.3, Cl-H in hydrogen chloride, Cl 431.1
  formed: C-Cl in OCCl 348.1, C-H in C=CC(C)SC#N 423.8